Distorted molecules: computed positions (Å) and forces (eV/Å, ±0.009); atoms in the order of the SMILES, hydrogens last

CC(C)(C)CC[C@H](Cl)C#N

Energy above the relaxed shape: 1.885 eV

{"atoms": ["C", "C", "C", "C", "C", "C", "C", "Cl", "C", "N", "H", "H", "H", "H", "H", "H", "H", "H", "H", "H", "H", "H", "H", "H"],
 "positions": [[-1.425, 1.32, 0.249], [-0.319, 0.56, 0.947], [0.831, 1.627, 1.071], [-0.752, 0.089, 2.237], [0.099, -0.646, 0.084], [0.668, -0.236, -1.388], [1.132, -1.486, -2.117], [1.659, -1.18, -3.741], [-0.083, -2.444, -2.348], [-0.982, -3.318, -2.368], [-1.871, 2.102, 0.895], [-2.301, 0.582, 0.081], [-1.185, 1.854, -0.686], [1.807, 1.108, 1.52], [1.208, 2.0, 0.178], [0.511, 2.381, 1.775], [-1.575, -0.646, 2.165], [-1.067, 0.902, 2.888], [0.103, -0.485, 2.821], [0.979, -1.162, 0.552], [-0.66, -1.302, -0.031], [-0.138, 0.219, -1.869], [1.464, 0.365, -1.288], [1.802, -2.011, -1.492]],
 "forces": [[-2.806, -0.564, -0.096], [1.97, 1.717, -2.952], [1.543, -3.337, 2.822], [0.679, -2.211, 3.42], [4.618, 2.445, -0.953], [-2.644, -3.399, 2.193], [-3.88, -0.757, -0.257], [1.019, 0.393, -0.711], [-4.135, -4.717, 0.929], [5.613, 5.648, -0.022], [0.395, -0.356, -0.038], [1.206, 1.189, -0.141], [0.174, -0.63, 0.28], [-1.983, 0.939, -0.493], [0.001, 0.961, -1.742], [0.084, 0.395, -0.055], [0.207, 0.394, -0.032], [-0.105, 0.037, 0.061], [-1.505, 1.16, -1.194], [-0.866, 0.263, 0.044], [-2.516, -2.113, -0.314], [-0.952, 0.846, -1.205], [2.724, 2.353, 0.323], [1.16, -0.653, 0.132]]}

CC(C)(C)[C@H]1CCO1

Energy above the relaxed shape: 0.412 eV

{"atoms": ["C", "C", "C", "C", "C", "C", "C", "O", "H", "H", "H", "H", "H", "H", "H", "H", "H", "H", "H", "H", "H", "H"],
 "positions": [[1.283, 0.831, -1.401], [0.341, 0.536, -0.181], [-1.059, 1.117, -0.608], [0.845, 1.457, 0.982], [0.353, -0.818, 0.174], [-0.652, -1.357, 1.204], [-1.058, -2.33, 0.093], [-0.187, -1.681, -0.857], [0.956, 0.217, -2.241], [1.303, 1.872, -1.722], [2.3, 0.537, -1.138], [-1.444, 0.515, -1.43], [-1.759, 1.056, 0.226], [-1.024, 2.159, -0.931], [0.894, 2.518, 0.732], [1.846, 1.136, 1.276], [0.184, 1.346, 1.843], [1.385, -1.11, 0.398], [-0.221, -1.803, 2.095], [-1.428, -0.653, 1.489], [-0.761, -3.365, 0.258], [-2.098, -2.295, -0.231]],
 "forces": [[-0.199, -0.975, 0.457], [-0.131, 6.945, -1.856], [0.288, -1.025, 0.351], [-0.094, -1.094, 0.022], [0.154, -3.219, 0.893], [-0.041, -0.149, 0.073], [-0.004, -0.001, -0.011], [-0.048, -0.179, -0.045], [0.103, 0.026, -0.084], [-0.234, -0.023, 0.297], [0.083, -0.006, -0.096], [-0.127, 0.047, -0.012], [-0.094, 0.028, -0.055], [0.349, -0.116, 0.097], [-0.134, -0.21, -0.317], [0.046, 0.068, 0.12], [0.049, 0.049, 0.094], [0.019, -0.173, 0.074], [0.001, 0.001, -0.007], [0.013, 0.015, -0.007], [-0.003, -0.014, 0.006], [0.003, 0.004, 0.004]]}